Conformers (computed, isolated molecules, atoms numbered as in the SMILES, hydrogens last, ±0.4 kJ/mol):

O=Cc1nc(Cc2ccccc2)cs1

conformer: shape, energy above the lowest (kJ/mol)
- 1: O1-C2-C3-N4 -180°; N4-C5-C6-C7 -76°; C5-C6-C7-C8 -107°, 0.0
- 2: O1-C2-C3-N4 -180°; N4-C5-C6-C7 80°; C5-C6-C7-C8 115°, 0.1
- 3: O1-C2-C3-N4 180°; N4-C5-C6-C7 70°; C5-C6-C7-C8 -84°, 0.2
- 4: O1-C2-C3-N4 0°; N4-C5-C6-C7 -78°; C5-C6-C7-C8 -113°, 16.0

O=Cc1nc(Cl)cs1

- 1: O1-C2-C3-N4 180°, 0.0
- 2: O1-C2-C3-N4 1°, 18.2

10
O=Cc1nc(Cl)cs1 conformer 1, 0.0 kJ/mol
O -0.388 -0.276 2.993
C -0.691 -0.741 1.919
C -0.190 -0.195 0.646
N -0.513 -0.702 -0.518
C 0.096 0.007 -1.499
Cl -0.145 -0.434 -3.135
C 0.882 1.053 -1.098
S 0.864 1.162 0.602
H -1.362 -1.603 1.806
H 1.446 1.728 -1.716

10
O=Cc1nc(Cl)cs1 conformer 2, 18.2 kJ/mol
O 0.381 1.326 2.672
C 0.038 1.542 1.539
C 0.003 0.509 0.478
N 0.324 -0.749 0.633
C 0.178 -1.400 -0.544
Cl 0.529 -3.072 -0.633
C -0.253 -0.659 -1.613
S -0.491 0.948 -1.117
H -0.281 2.544 1.206
H -0.428 -0.990 -2.621

O=Cc1nc(S)cs1

- 1: O1-C2-C3-N4 -180°; N4-C5-S6-H10 1°, 0.0
- 2: O1-C2-C3-N4 -180°; N4-C5-S6-H10 180°, 2.2
- 3: O1-C2-C3-N4 -1°; N4-C5-S6-H10 0°, 16.1
- 4: O1-C2-C3-N4 0°; N4-C5-S6-H10 -180°, 19.6

11
O=Cc1nc(S)cs1 conformer 1, 0.0 kJ/mol
O 2.326 0.120 -2.314
C 2.026 0.283 -1.155
C 0.671 0.038 -0.636
N 0.352 0.224 0.622
C -0.963 -0.078 0.819
S -1.684 0.072 2.411
C -1.640 -0.498 -0.300
S -0.599 -0.513 -1.649
H 2.743 0.626 -0.395
H -0.558 0.513 2.977
H -2.674 -0.786 -0.379

11
O=Cc1nc(S)cs1 conformer 2, 2.2 kJ/mol
O -0.174 3.374 0.164
C -0.373 2.410 -0.538
C -0.110 1.030 -0.099
N -0.325 -0.007 -0.869
C 0.003 -1.154 -0.209
S -0.223 -2.655 -1.089
C 0.471 -0.981 1.069
S 0.503 0.678 1.465
H -0.766 2.487 -1.562
H 0.207 -3.448 -0.102
H 0.786 -1.734 1.771

11
O=Cc1nc(S)cs1 conformer 3, 16.1 kJ/mol
O 0.531 2.370 1.916
C 0.294 1.193 2.016
C 0.083 0.292 0.863
N 0.105 0.650 -0.395
C -0.121 -0.428 -1.195
S -0.150 -0.247 -2.939
C -0.317 -1.622 -0.542
S -0.215 -1.382 1.137
H 0.217 0.697 2.999
H 0.082 1.068 -2.892
H -0.508 -2.592 -0.968

11
O=Cc1nc(S)cs1 conformer 4, 19.6 kJ/mol
O 2.037 -1.783 1.867
C 1.115 -1.953 1.110
C 0.401 -0.858 0.417
N 0.667 0.417 0.531
C -0.179 1.144 -0.248
S 0.036 2.884 -0.220
C -1.101 0.420 -0.965
S -0.898 -1.239 -0.650
H 0.732 -2.961 0.877
H -0.953 3.149 -1.079
H -1.857 0.780 -1.641

O=[N+]([O-])c1csc(S)n1

- 1: O1-N2-C4-C5 179°; S6-C7-S8-H11 180°, 0.0
- 2: O1-N2-C4-C5 1°; S6-C7-S8-H11 0°, 2.4

11
O=[N+]([O-])c1csc(S)n1 conformer 1, 0.0 kJ/mol
O 2.203 1.438 -0.563
N 1.008 1.642 -0.651
O 0.482 2.668 -1.066
C 0.101 0.583 -0.229
C -1.249 0.722 -0.274
S -1.956 -0.724 0.300
C -0.367 -1.382 0.545
S -0.177 -2.998 1.177
N 0.614 -0.590 0.227
H -1.819 1.571 -0.604
H 1.159 -2.930 1.137

11
O=[N+]([O-])c1csc(S)n1 conformer 2, 2.4 kJ/mol
O -0.347 1.935 -2.254
N -0.845 0.916 -1.789
O -1.809 0.325 -2.234
C -0.207 0.382 -0.593
C 0.868 0.980 -0.017
S 1.318 0.063 1.354
C 0.018 -1.040 1.021
S -0.333 -2.445 1.995
N -0.697 -0.751 -0.025
H 1.379 1.873 -0.329
H 0.655 -2.240 2.873

O=[N+]([O-])c1nc(CO)cs1

- 1: O1-N2-C4-N5 -180°; N5-C6-C7-O8 179°; C6-C7-O8-H13 180°, 0.0
- 2: O1-N2-C4-N5 0°; N5-C6-C7-O8 55°; C6-C7-O8-H13 -54°, 0.3

14
O=[N+]([O-])c1nc(CO)cs1 conformer 1, 0.0 kJ/mol
O 1.493 -0.475 -3.611
N 0.527 0.010 -3.031
O -0.408 0.587 -3.546
C 0.532 -0.137 -1.581
N -0.414 0.313 -0.826
C -0.117 0.018 0.477
C -1.069 0.442 1.545
O -0.545 0.009 2.786
C 1.058 -0.654 0.671
S 1.837 -0.939 -0.824
H -1.178 1.529 1.510
H -2.047 -0.002 1.343
H -1.147 0.280 3.480
H 1.477 -0.979 1.607

14
O=[N+]([O-])c1nc(CO)cs1 conformer 2, 0.3 kJ/mol
O -0.145 -2.119 -2.608
N -0.979 -2.068 -1.728
O -2.008 -2.731 -1.656
C -0.764 -1.131 -0.631
N 0.264 -0.354 -0.559
C 0.175 0.404 0.581
C 1.272 1.387 0.849
O 1.453 2.270 -0.238
C -0.937 0.168 1.341
S -1.914 -1.043 0.630
H 1.023 1.996 1.715
H 2.195 0.841 1.067
H 1.588 1.732 -1.024
H -1.223 0.648 2.261

OCc1csc(-c2ccccc2)n1

- 1: H14-O1-C2-C3 -47°; O1-C2-C3-C4 -128°; S5-C6-C7-C8 -1°, 0.0
- 2: H14-O1-C2-C3 -179°; O1-C2-C3-C4 0°; S5-C6-C7-C8 0°, 3.3